Bonds broken and formed (computed, gas phase, 298.15 K, bond dissociation enthalpies in kJ/mol, ±2 kJ/mol):

CC(=O)CC(Br)C#N + hydrogen peroxide (OO) -> water (O) + CC(=O)CC(O)(Br)C#N; broken H-C in CC(=O)CC(Br)C#N 380, O-O in hydrogen peroxide (OO) 210; formed H-O in water (O) 496, C-O in CC(=O)CC(O)(Br)C#N 370; ΔH 590 - 866 = -276 kJ/mol

CN(CC(N)=O)N=O + hydrogen sulfide (S) -> CN(CS)N=O + formamide (NC=O); broken C-C in CN(CC(N)=O)N=O 323, S-H in hydrogen sulfide (S) 380; formed C-S in CN(CS)N=O 268, C-H in formamide (NC=O) 393; ΔH 703 - 661 = 42 kJ/mol

O=CCNC(=O)NCF + water (O) -> formic acid (O=CO) + CNC(=O)NCF; broken C-C in O=CCNC(=O)NCF 329, O-H in water (O) 496; formed C-O in formic acid (O=CO) 457, C-H in CNC(=O)NCF 396; ΔH 825 - 853 = -28 kJ/mol